# Weakest bonds of unstable molecules (computed, gas phase, 298.15 K, from a machine-learned potential, ±0.02 eV)

| molecule | weakest bond | bond dissociation enthalpy (eV) |
| --- | --- | --- |
| C#CC=CCOO | O-O | 1.923 |
| CC(=O)OOC(=O)CCCO | O-O | 1.570 |
| CC(CC=O)O[N+](=O)[O-] | N-O | 1.810 |
| COC(=O)CCO[N+](=O)[O-] | N-O | 1.793 |
| CC(C)C1CCN([N+](=O)[O-])CC1 | N-N | 2.113 |
| O=C(CC(O)CF)OO | O-O | 2.014 |
| O=[N+]([O-])OCc1ccco1 | N-O | 1.816 |
| COOC1CC(C#N)CO1 | O-O | 1.712 |
| CC#CC(C)O[N+](=O)[O-] | N-O | 1.844 |